Reaction energies, computed (gas phase, 298.15 K, ±0.9 kcal/mol)

| reaction | type | ΔH (kcal/mol) |
| --- | --- | --- |
| C#CNS(=O)(=O)C1CCCc2cccnc21 + [H][H] -> C=CNS(=O)(=O)C1CCCc2cccnc21 | hydrogenation of the C#C bond to C=C | -49.8 |
| C#CNS(=O)(=O)C1CCCc2cccnc21 + ClCl -> C#CNS(=O)(=O)C1CCCc2ccc(Cl)nc21 + Cl | chlorination of the aromatic ring | -30.6 |
| C#CNS(=O)(=O)C1CCCc2cccnc21 + ClCl -> C#CNS(=O)(=O)C1(Cl)CCCc2cccnc21 + Cl | chlorination of a saturated carbon | -25.7 |
| C#CNS(=O)(=O)C1CCCc2cccnc21 + ClCl -> C#CNS(=O)(=O)C1CCCc2c(Cl)ccnc21 + Cl | chlorination of the aromatic ring | -29.3 |
| C#CNS(=O)(=O)C1CCCc2cccnc21 + O[N+](=O)[O-] -> C#CNS(=O)(=O)C1CCCc2ccc([N+](=O)[O-])nc21 + O | nitration of the aromatic ring with nitric acid | -29.7 |
| C#CNS(=O)(=O)C1CCCc2cccnc21 + ClCl -> C#CNS(=O)(=O)C1CCC(Cl)c2cccnc21 + Cl | chlorination of a saturated carbon | -29.0 |
| C#CNS(=O)(=O)C1CCCc2cccnc21 + O[N+](=O)[O-] -> C#CNS(=O)(=O)C1CCCc2c([N+](=O)[O-])ccnc21 + O | nitration of the aromatic ring with nitric acid | -25.1 |